Proton affinities (computed, gas phase, 298.15 K, from a machine-learned potential, ±2 kJ/mol)

O=C(O)c1cc(C2CC2)on1

ion formed: atom; proton affinity (kJ/mol)
O=C(O)c1cc(C2CC2)o[nH+]1: N; 866.0
OC(=[OH+])c1cc(C2CC2)on1: O; 817.4
O=C([OH2+])c1cc(C2CC2)on1: O; 741.4

CC(=O)CC1C(=O)NC1C(C)C

CC(=O)CC1C(=[OH+])NC1C(C)C: O; 931.8

NC(=O)c1cc(F)no1

NC(=[OH+])c1cc(F)no1: O; 816.3
NC(=O)c1cc(F)[nH+]o1: N; 800.5

NC(=O)c1nc(N(O)C(F)(F)F)cs1

NC(=O)c1[nH+]c(N(O)C(F)(F)F)cs1: N; 876.7
NC(=[OH+])c1nc(N(O)C(F)(F)F)cs1: O; 856.6
NC(=O)c1nc([NH+](O)C(F)(F)F)cs1: N; 794.9

CC(Br)C(=O)O

CC(Br)C(O)=[OH+]: O; 792.0

CN(C)C#Cc1cc(N)sn1

CN(C)C#Cc1cc(N)s[nH+]1: N; 982.5
C[NH+](C)C#Cc1cc(N)sn1: N; 890.4
CN(C)C#Cc1cc([NH3+])sn1: N; 851.4

CC(=O)c1coc(C(F)(F)F)n1

CC(=O)c1coc(C(F)(F)F)[nH+]1: N; 834.2

O=C(O)CCOC(=O)O

O=C(O)OCCC(O)=[OH+]: O; 858.9
O=C(O)CCOC(O)=[OH+]: O; 857.0

CCc1cnc(C#N)cn1

CCc1cnc(C#N)c[nH+]1: N; 851.1
CCc1c[nH+]c(C#N)cn1: N; 842.0
CCc1cnc(C#[NH+])cn1: N; 792.0

CN(C)CC(=O)OCC(N)=O

C[NH+](C)CC(=O)OCC(N)=O: N; 982.1

CCN1CCC(C(C)C)C1

CC[NH+]1CCC(C(C)C)C1: N; 980.8

C#CC1CCC(=O)CC1

C#CC1CCC(=[OH+])CC1: O; 838.3